# Conformers, computed (gas phase, atoms numbered as in the SMILES, hydrogens last, from a machine-learned potential, ±0.004 eV)

## CS(=O)(=O)/C(=N\O)c1cnc(F)c2c(Cl)nc(C(N)=O)cc12

conformer: shape, relative energy (eV)
1: C1-S2-C5-N6 58°; C5-N6-O7-H26 179°; S2-C5-C8-C9 -105°; N16-C17-C18-N19 0°; C17-C18-N19-H28 179°, 0.000
2: C1-S2-C5-N6 60°; C5-N6-O7-H26 178°; S2-C5-C8-C9 -60°; N16-C17-C18-N19 -2°; C17-C18-N19-H28 1°, 0.047
3: C1-S2-C5-N6 -57°; C5-N6-O7-H26 -177°; S2-C5-C8-C9 -116°; N16-C17-C18-N19 3°; C17-C18-N19-H28 -1°, 0.052
4: C1-S2-C5-N6 47°; C5-N6-O7-H26 176°; S2-C5-C8-C9 65°; N16-C17-C18-N19 -2°; C17-C18-N19-H28 179°, 0.073

## C#CC[C@H](OC(C)=O)P(C)C

1: C2-C3-C4-O5 -63°; C3-C4-O5-C6 128°; C4-O5-C6-C7 -177°; C3-C4-P9-C10 171°, 0.000
2: C2-C3-C4-O5 56°; C3-C4-O5-C6 80°; C4-O5-C6-C7 180°; C3-C4-P9-C10 84°, 0.029
3: C2-C3-C4-O5 -63°; C3-C4-O5-C6 127°; C4-O5-C6-C7 -176°; C3-C4-P9-C10 -176°, 0.044
4: C2-C3-C4-O5 63°; C3-C4-O5-C6 79°; C4-O5-C6-C7 -179°; C3-C4-P9-C10 -164°, 0.075
5: C2-C3-C4-O5 -172°; C3-C4-O5-C6 85°; C4-O5-C6-C7 179°; C3-C4-P9-C10 180°, 0.081

## C=CCNC(=O)[C@H](N)C(N)=O

1: C1-C2-C3-N4 3°; C2-C3-N4-C5 -102°; C3-N4-C5-O6 -5°; N4-C5-C7-N8 5°; C5-C7-N8-H19 110°; hydrogen bond N4-H···N8 2.10 Å; hydrogen bond N8-H···O11 2.06 Å; hydrogen bond N10-H···O6 1.99 Å, 0.000
2: C1-C2-C3-N4 120°; C2-C3-N4-C5 115°; C3-N4-C5-O6 2°; N4-C5-C7-N8 6°; C5-C7-N8-H19 -130°; hydrogen bond N4-H···N8 2.10 Å; hydrogen bond N8-H···O11 2.06 Å; hydrogen bond N10-H···O6 2.00 Å, 0.010
3: C1-C2-C3-N4 -122°; C2-C3-N4-C5 -113°; C3-N4-C5-O6 -3°; N4-C5-C7-N8 4°; C5-C7-N8-H19 113°; hydrogen bond N4-H···N8 2.10 Å; hydrogen bond N8-H···O11 2.06 Å; hydrogen bond N10-H···O6 1.99 Å, 0.011
4: C1-C2-C3-N4 -120°; C2-C3-N4-C5 -133°; C3-N4-C5-O6 3°; N4-C5-C7-N8 172°; C5-C7-N8-H19 10°; hydrogen bond N4-H···O11 2.00 Å; hydrogen bond N8-H···O6 2.05 Å, 0.042

## C#C/C=C/N[C@H](C=C)S(C)(=O)=O

1: C3-C4-N5-C6 -6°; C4-N5-C6-C7 -80°; N5-C6-C7-C8 0°; N5-C6-S9-C10 -68°, 0.000
2: C3-C4-N5-C6 16°; C4-N5-C6-C7 -79°; N5-C6-C7-C8 -7°; N5-C6-S9-C10 73°; hydrogen bond N5-H···O12 2.24 Å, 0.008
3: C3-C4-N5-C6 11°; C4-N5-C6-C7 -144°; N5-C6-C7-C8 10°; N5-C6-S9-C10 -66°, 0.015
4: C3-C4-N5-C6 12°; C4-N5-C6-C7 -72°; N5-C6-C7-C8 158°; N5-C6-S9-C10 77°; hydrogen bond N5-H···O12 2.20 Å, 0.032
5: C3-C4-N5-C6 -11°; C4-N5-C6-C7 -75°; N5-C6-C7-C8 128°; N5-C6-S9-C10 -65°, 0.036

## C(#CC1CCCCCCC1)c1cccnc1

1: differs in other angles, 0.000
2: differs in other angles, 0.006
3: differs in other angles, 0.026
4: differs in other angles, 0.060
5: differs in other angles, 0.080

## FC(F)(F)[C@H](Br)CC1CCC1

1: F1-C2-C5-Br6 66°; C2-C5-C7-C8 -172°; C5-C7-C8-C9 64°, 0.000
2: F1-C2-C5-Br6 -174°; C2-C5-C7-C8 -169°; C5-C7-C8-C9 73°, 0.041
3: F1-C2-C5-Br6 66°; C2-C5-C7-C8 -171°; C5-C7-C8-C9 173°, 0.042
4: F1-C2-C5-Br6 177°; C2-C5-C7-C8 59°; C5-C7-C8-C9 169°, 0.080
5: F1-C2-C5-Br6 -52°; C2-C5-C7-C8 -68°; C5-C7-C8-C9 89°, 0.101